## Computed reaction energies (gas phase, 298.15 K, ±0.6 kcal/mol)

reaction: reaction enthalpy (kcal/mol)
CC(=O)N(C)CCC(Br)CBr = C=CCCN(C)C(C)=O + BrBr: 29.5
CC(=O)N(C)CCC1CC=CCC1 = C=CCCN(C)C(C)=O + C=CC=C: 38.6
CC(=O)N(C)CCCCCl = C=CCCN(C)C(C)=O + Cl: 15.7
CC(=O)N(C)CCC(C)O = C=CCCN(C)C(C)=O + O: 14.6
C=CCCN(C)C=O + CC = C=CCCN(C)C(C)=O + C: -6.6
CCCCN(C)C(C)=O = C=CCCN(C)C(C)=O + [H][H]: 29.7
C=CCC(Cl)N(C)C(C)=O + Cl = C=CCCN(C)C(C)=O + ClCl: 31.8
C=CC(Cl)CN(C)C(C)=O + Cl = C=CCCN(C)C(C)=O + ClCl: 30.6
CCC(=O)N(C)CCCBr = C=CCN(C)C(=O)CC + Br: 17.9
C=CCNC + CCC(=O)O = C=CCN(C)C(=O)CC + O: -5.8
CCCN(C)C(=O)CC = C=CCN(C)C(=O)CC + [H][H]: 30.1
C=CCN(CCl)C(=O)CC + Cl = C=CCN(C)C(=O)CC + ClCl: 31.2
CCC(=O)N(C)CC1CC=CCC1 = C=CCN(C)C(=O)CC + C=CC=C: 39.9
C=CC(Cl)N(C)C(=O)CC + Cl = C=CCN(C)C(=O)CC + ClCl: 30.4
CCC(=O)N(C)CC(C)Cl = C=CCN(C)C(=O)CC + Cl: 18.6
CCC(=O)N(C)CCCCl = C=CCN(C)C(=O)CC + Cl: 15.7
CC(Br)CN(C)C(=O)CF = C=CCN(C)C(=O)CF + Br: 20.3
C=CCNC + O=C(O)CF = C=CCN(C)C(=O)CF + O: -7.2
CC(O)CN(C)C(=O)CF = C=CCN(C)C(=O)CF + O: 14.6
CN(CCCBr)C(=O)CF = C=CCN(C)C(=O)CF + Br: 17.9
CN(CC(Br)CBr)C(=O)CF = C=CCN(C)C(=O)CF + BrBr: 29.2
CN(CCCO)C(=O)CF = C=CCN(C)C(=O)CF + O: 13.0
C=CCN(C)C(=O)C(F)Cl + Cl = C=CCN(C)C(=O)CF + ClCl: 28.9
C=CCN(C)C=O + CCF = C=CCN(C)C(=O)CF + C: -1.5
CC(=O)N(C)CC(C)Br = C=CCN(C)C(C)=O + Br: 20.3
CC(=O)N(C)CC(C)O = C=CCN(C)C(C)=O + O: 14.4
CC(=O)N(C)CC(C)Cl = C=CCN(C)C(C)=O + Cl: 18.4
C=CC + CC(=O)N(C)C = C=CCN(C)C(C)=O + C: -4.4
C=CCN(C)C=O + CC = C=CCN(C)C(C)=O + C: -6.8
CC(=O)N(C)CC(Br)CBr = C=CCN(C)C(C)=O + BrBr: 29.2
C=CC(Cl)N(C)C(C)=O + Cl = C=CCN(C)C(C)=O + ClCl: 30.2
C=CCN(CCl)C(C)=O + Cl = C=CCN(C)C(C)=O + ClCl: 31.2
CC#CCC(=O)O + CNC = CC#CCC(=O)N(C)C + O: -7.1
CN(C)C(=O)CC#CCCl + Cl = CC#CCC(=O)N(C)C + ClCl: 24.8
CC=CCC(=O)N(C)C = CC#CCC(=O)N(C)C + [H][H]: 39.0
C#CC + CCC(=O)N(C)C = CC#CCC(=O)N(C)C + C: -4.7
CC#CCC(=O)N(C)CCl + Cl = CC#CCC(=O)N(C)C + ClCl: 31.5
CC#CC + CC(=O)N(C)C = CC#CCC(=O)N(C)C + C: -0.8
CC#CCNC + CC(=O)O = CC#CCN(C)C(C)=O + O: -4.6
CC=CCN(C)C(C)=O = CC#CCN(C)C(C)=O + [H][H]: 40.5
CC#CCN(C)C(=O)CCl + Cl = CC#CCN(C)C(C)=O + ClCl: 24.8
CC(=O)N(C)CC#CCCl + Cl = CC#CCN(C)C(C)=O + ClCl: 24.3
C#CCN(C)C(C)=O + CC = CC#CCN(C)C(C)=O + C: -7.3
C#CC + CCN(C)C(C)=O = CC#CCN(C)C(C)=O + C: -4.3
CC(=O)O + CNCC#N = CC(=O)N(C)CC#N + O: -3.3
CC#N + CC(=O)N(C)C = CC(=O)N(C)CC#N + C: 0.0
CC(=O)N(C)C(Cl)C#N + Cl = CC(=O)N(C)CC#N + ClCl: 26.3
CN(CC#N)C(=O)CCl + Cl = CC(=O)N(C)CC#N + ClCl: 23.8
CC(=O)N(C)CC(N)=O = CC(=O)N(C)CC#N + O: 22.5
CC(=O)N(C)C(Cl)C(F)F + Cl = CC(=O)N(C)CC(F)F + ClCl: 26.7
CC(=O)N(C)CC(F)(F)Cl + Cl = CC(=O)N(C)CC(F)F + ClCl: 28.8
CC(=O)O + CNCC(F)F = CC(=O)N(C)CC(F)F + O: -5.0
CC + CN(C=O)CC(F)F = CC(=O)N(C)CC(F)F + C: -6.9
CC(=O)N(C)CCO + Cl = CC(=O)N(C)CCCl + O: -4.9
CC(=O)N(C)C + CCCl = CC(=O)N(C)CCCl + C: -4.8
CC(=O)O + CNCCCl = CC(=O)N(C)CCCl + O: -5.1
C=CN(C)C(C)=O + Cl = CC(=O)N(C)CCCl: -10.2
CC(=O)N(C)CC(Cl)Cl + Cl = CC(=O)N(C)CCCl + ClCl: 27.4
CC(=O)N(C)C(Cl)CCl + Cl = CC(=O)N(C)CCCl + ClCl: 30.4
CC(=O)N(C)C + CCO = CC(=O)N(C)CCO + C: -6.3
CC(=O)O + CNCCO = CC(=O)N(C)CCO + O: -5.4
CC(=O)N(CCl)CCO + Cl = CC(=O)N(C)CCO + ClCl: 30.7
CN(CCO)C(=O)CCl + Cl = CC(=O)N(C)CCO + ClCl: 24.5
CC(=O)N(C)CC=O + [H][H] = CC(=O)N(C)CCO: -19.2
C=CN(C)C(C)=O + O = CC(=O)N(C)CCO: -5.4
CC + CN(C=O)CCl = CC(=O)N(C)CCl + C: -7.5
CC(=O)N(C)CO + Cl = CC(=O)N(C)CCl + O: -2.5
CC(=O)N(C)C(Cl)Cl + Cl = CC(=O)N(C)CCl + ClCl: 25.7
CC(=O)O + CNCCl = CC(=O)N(C)CCl + O: -2.0
CN(CCl)C(=O)CCl + Cl = CC(=O)N(C)CCl + ClCl: 24.2
CC(=O)N(CF)CCl + Cl = CC(=O)N(C)CF + ClCl: 29.1
CC + CN(C=O)CF = CC(=O)N(C)CF + C: -7.1
CN(CF)C(=O)CCl + Cl = CC(=O)N(C)CF + ClCl: 24.1
CC(=O)O + CNCF = CC(=O)N(C)CF + O: -2.1